Computed bond dissociation enthalpies (gas phase, 298.15 K, ±1.8 kJ/mol)

CCCC(O)CBr

bond: radicals formed | bond dissociation enthalpy (kJ/mol)
C-Br: [CH2]C(O)CCC + [Br] | 306
C-C: [CH2]CC + O[CH]CBr | 350
C-C: CCC[CH]O + [CH2]Br | 370
C-C: [CH2]C + [CH2]C(O)CBr | 375
C-C: [CH3] + [CH2]CC(O)CBr | 376
C-H: CCC[C](O)CBr + [H] | 377
C-O: CCC[CH]CBr + [OH] | 391
C-H: C[CH]CC(O)CBr + [H] | 414
C-H: CC[CH]C(O)CBr + [H] | 420
C-H: CCCC(O)[CH]Br + [H] | 423
C-H: [CH2]CCC(O)CBr + [H] | 424
O-H: CCCC([O])CBr + [H] | 451

PCBr

C-Br: [CH2]P + [Br] | 274
C-P: [PH2] + [CH2]Br | 291
P-H: [PH]CBr + [H] | 341
C-H: P[CH]Br + [H] | 401

C=CC1CCCC1Cl

C-H: C=C[C]1CCCC1Cl + [H] | 339
C-Cl: C=CC1[CH]CCC1 + [Cl] | 348
C-H: C=CC1CCC[C]1Cl + [H] | 400
C-H: C=CC1CC[CH]C1Cl + [H] | 401
C-C: [CH]=C + ClC1[CH]CCC1 | 402
C-H: C=CC1C[CH]CC1Cl + [H] | 406
C-H: C=CC1[CH]CCC1Cl + [H] | 407
C-H: C=[C]C1CCCC1Cl + [H] | 452
C-H: [CH]=CC1CCCC1Cl + [H] | 465